## Geometry (computed, gas phase, Å, at the energy minimum)

### CSCOC(=O)NCC(F)(F)F, C5H8F3NO2S

Rotational constants (GHz): 2.362, 0.303, 0.293

20
C5H8F3NO2S
F 3.236 -0.843 0.201
O -0.703 -0.542 -1.282
H 0.166 -2.116 0.166
F 2.720 -2.827 0.857
H -2.220 1.675 0.540
H 1.019 -1.647 2.456
O 0.332 1.018 0.006
C -2.593 2.170 -0.350
H -0.573 1.355 -2.090
C 2.728 -1.536 1.219
H -1.884 2.929 -0.671
H 1.396 -0.017 1.863
F 3.556 -1.413 2.258
C 1.339 -1.068 1.592
C 0.047 -0.130 -0.240
S -2.903 0.994 -1.683
H -1.292 0.069 -3.105
H -3.551 2.637 -0.134
N 0.417 -1.205 0.505
C -1.240 0.498 -2.110

### C[Si](C)(CNC(=O)[C@H]1CCCCSC1)[C@H]1CC[C@@H]2CCC[C@H]21, C18H33NOSSi

Rotational constants (GHz): 0.332, 0.197, 0.151

55
C18H33NOSSi
C -0.407 -3.523 -1.546
C -1.329 3.951 -0.286
H -0.091 -4.478 -1.965
C -0.574 1.890 2.502
H 0.036 4.473 2.097
C -1.902 2.347 1.889
H -1.277 -1.007 -1.247
H -0.562 2.255 3.531
H 1.750 -3.172 -1.357
H 1.114 -1.630 -2.964
H 2.309 -1.347 2.440
H -1.048 0.162 0.705
C -0.815 -1.265 -2.210
H -1.048 -3.762 -0.694
C 0.642 3.897 1.390
C -0.707 -1.793 1.518
H 2.001 -4.679 1.062
O -0.045 -0.140 3.668
H 0.252 -4.855 1.172
H -2.284 -2.883 -2.509
H -1.908 4.676 0.290
C -1.214 -2.684 -2.569
C 0.823 -2.646 -1.101
H -2.120 3.371 2.195
H 3.278 -1.866 1.052
H -0.750 -2.124 2.558
C -0.456 0.378 2.638
H -0.768 -0.382 -4.172
Si 0.898 -2.480 0.776
H 1.653 4.299 1.466
H 0.862 1.823 0.893
H 0.401 5.167 -0.326
H -0.889 -2.903 -3.589
H -0.107 1.776 -2.232
C 1.085 0.032 -1.650
C 0.160 4.139 -0.040
C 2.325 -1.425 1.352
H 1.158 -4.203 2.537
H 2.282 -0.414 0.947
C 0.260 0.853 -2.678
H -2.714 1.722 2.258
H -1.558 4.118 -1.339
H -1.589 -2.199 1.018
C 0.679 2.418 1.791
C 0.680 -1.397 -1.981
H 0.881 1.132 -3.529
C -0.916 -0.063 -3.138
H 2.155 0.226 -1.722
C 1.091 -4.216 1.448
N -0.812 -0.339 1.548
H 0.770 0.283 -0.635
H 0.722 3.486 -0.713
H 1.522 2.233 2.457
H -1.877 0.446 -3.084
S -2.021 2.320 0.082

### C[Si](C)(CNC(=O)[C@H]1CCCCSC1)[C@@H]1CC[C@H]2CCC[C@H]21, C18H33NOSSi

Rotational constants (GHz): 0.375, 0.135, 0.114

55
C18H33NOSSi
C -3.909 0.048 0.752
H 0.641 0.073 -2.379
C -1.054 -2.318 -2.813
C -3.265 -2.894 0.174
H -2.695 -1.655 -4.105
C 1.275 -1.796 -3.225
H 4.286 2.316 0.950
C -1.547 -0.587 -1.103
C -0.467 -1.595 -1.557
H -0.604 -1.997 1.695
H 1.580 -0.887 -1.233
H 1.927 3.616 3.342
H -3.510 1.052 0.913
H -1.813 0.354 -3.037
H 1.690 -2.745 -2.877
N -0.658 0.020 2.056
H 4.072 4.541 3.011
H -4.621 0.112 -0.071
H -2.515 -3.595 -0.196
H 2.419 1.297 0.137
H -4.464 -0.242 1.646
C 2.300 1.530 2.986
H -3.341 0.114 -2.206
H -1.172 0.839 2.326
C 2.756 2.915 3.459
H 1.882 0.988 3.836
Si -2.546 -1.179 0.372
O 1.339 -0.757 1.326
H 0.427 2.248 2.232
C 0.649 0.168 1.731
H -0.015 -2.839 -4.680
C 0.844 -0.946 -2.033
C 3.988 3.483 2.758
H -0.225 -2.315 -0.771
C 3.999 3.328 1.240
H -1.904 -1.504 2.769
H -0.342 -1.122 -4.468
C 1.697 2.018 0.519
S 2.424 3.668 0.419
C -1.370 -1.236 1.854
C -2.442 -1.708 -3.045
H 0.855 2.033 -0.176
H 4.729 4.005 0.797
H -1.120 -3.394 -2.645
H -1.069 0.340 -0.763
H -4.105 -2.903 -0.520
H 4.887 2.995 3.145
H -3.210 -2.309 -2.557
H -3.626 -3.268 1.135
H 2.024 -1.314 -3.852
C 1.217 1.568 1.899
H 3.142 0.930 2.631
C -2.362 -0.331 -2.385
C -0.050 -2.037 -3.943
H 2.972 2.874 4.528